**Reaction enthalpies from bond strengths, computed (isolated molecules, 298.15 K, bond dissociation enthalpies in kJ/mol, ±2 kJ/mol)**

C=C(COC=CS(C)=O)OC(F)(F)F + O (water) -> C=C(CO)OC(F)(F)F + CS(=O)C=CO
Broken: C-O in C=C(COC=CS(C)=O)OC(F)(F)F 210.2, O-H in O (water) 496.4
Formed: C-O in C=C(CO)OC(F)(F)F 338.7, O-H in CS(=O)C=CO 381.3
ΔH = 706.6 - 720.0 = -13.4 kJ/mol

NC(=O)C1CC(=O)N(Br)C1 + Br (hydrogen bromide) -> BrBr (bromine) + NC(=O)C1CNC(=O)C1
Broken: Br-N in NC(=O)C1CC(=O)N(Br)C1 224.5, Br-H in Br (hydrogen bromide) 364.7
Formed: Br-Br in BrBr (bromine) 192.5, N-H in NC(=O)C1CNC(=O)C1 449.5
ΔH = 589.2 - 642.0 = -52.8 kJ/mol